# Calculated conformers (gas phase, atoms numbered as in the SMILES, hydrogens last, from a machine-learned potential, ±0.1 kcal/mol)

## O=C(O)c1nncnc1/C=N\c1ccc2cccnc2n1

conformer	shape	relative energy (kcal/mol)
1	O1-C2-O3-H22 158°; O1-C2-C4-N5 136°; N8-C9-C10-N11 95°; C10-N11-C12-C13 -139°; hydrogen bond O3-H···N19 2.01 Å	0.00
2	O1-C2-O3-H22 -179°; O1-C2-C4-N5 175°; N8-C9-C10-N11 67°; C10-N11-C12-C13 -145°; hydrogen bond O3-H···N5 2.02 Å	0.15
3	O1-C2-O3-H22 -179°; O1-C2-C4-N5 176°; N8-C9-C10-N11 64°; C10-N11-C12-C13 -143°; hydrogen bond O3-H···N5 2.02 Å	0.17
4	O1-C2-O3-H22 -178°; O1-C2-C4-N5 174°; N8-C9-C10-N11 126°; C10-N11-C12-C13 146°; hydrogen bond O3-H···N5 1.96 Å	0.26

## C#C[C@@]1(Cl)C[C@@]2(C(=O)Oc3nnn[nH]3)OC[C@H]2O1

conformer	shape	relative energy (kcal/mol)
1	C5-C6-C7-O8 12°; C6-C7-O9-C10 -178°; C7-O9-C10-N11 -179°	0.00
2	C5-C6-C7-O8 -140°; C6-C7-O9-C10 175°; C7-O9-C10-N11 180°	1.09
3	C5-C6-C7-O8 -9°; C6-C7-O9-C10 178°; C7-O9-C10-N11 -178°	1.48

## C#C[C@@]1(Cl)C[C@]2(C(=O)Oc3nnn[nH]3)OC[C@@H]2O1

conformer	shape	relative energy (kcal/mol)
1	C5-C6-C7-O8 8°; C6-C7-O9-C10 -178°; C7-O9-C10-N11 176°	0.00
2	C5-C6-C7-O8 130°; C6-C7-O9-C10 -177°; C7-O9-C10-N11 -178°	1.21
3	C5-C6-C7-O8 157°; C6-C7-O9-C10 -178°; C7-O9-C10-N11 -176°	1.36
4	C5-C6-C7-O8 73°; C6-C7-O9-C10 36°; C7-O9-C10-N11 39°	2.69